# Reaction thermochemistry, computed (gas phase, 298.15 K, from a machine-learned potential, ±0.04 eV)

reaction: type; reaction enthalpy (eV)
CC(C)(C)OC(=O)c1cnncc1C#N + O -> CC(C)(C)OC(=O)c1cnncc1C(N)=O: addition of water to the C≡N bond; -0.832
CC(C)(C)OC(=O)c1cnncc1C#N + O[N+](=O)[O-] -> CC(C)(C)OC(=O)c1cnnc([N+](=O)[O-])c1C#N + O: nitration of the aromatic ring with nitric acid; -0.825
CC(C)(C)OC(=O)c1cnncc1C#N + ClCl -> CC(C)(C)OC(=O)c1c(C#N)cnnc1Cl + Cl: chlorination of the aromatic ring; -1.086
CC(C)(C)OC(=O)c1cnncc1C#N + C -> CC + CC(C)OC(=O)c1cnncc1C#N: exchange of groups with methane; 0.221
CC(C)(C)OC12CCSCCC1SCC2 + ClCl -> CC(C)(C)OC12CCSC(Cl)CC1SCC2 + Cl: chlorination of a saturated carbon; -1.312
CC(C)(C)OC12CCSCCC1SCC2 + ClCl -> CC(C)(C)OC12CCSCCC1SC(Cl)C2 + Cl: chlorination of a saturated carbon; -1.323
CC(C)(C)OC12CCSCCC1SCC2 + C -> CC + CC(C)OC12CCSCCC1SCC2: exchange of groups with methane; 0.093
CC(C)(C)OC12CCSCCC1SCC2 + OO -> CC(C)(C)OC12CCSC1CCS(=O)CC2 + O: oxidation of the sulfur atom with hydrogen peroxide; -2.293
CC(C)(C)OC1CC(CN)NCCC(Cl)(OC(F)(F)F)C1 + C -> CC1CC(OC(C)(C)C)CC(Cl)(OC(F)(F)F)CCN1 + CN: exchange of groups with methane; 0.395
CC(C)(C)OC1CC(CN)NCCC(Cl)(OC(F)(F)F)C1 + ClCl -> CC(C)(C)OC1CC(Cl)(OC(F)(F)F)CCNC(CN)C1Cl + Cl: chlorination of a saturated carbon; -1.153
CC(C)(C)OC1CC(CN)NCCC(Cl)(OC(F)(F)F)C1 + O -> CC(C)(C)OC1CC(CN)NCCC(O)(OC(F)(F)F)C1 + Cl: exchange of chlorine for hydroxyl; -0.121
CC(C)(C)OC1CC(CN)NCCC(Cl)(OC(F)(F)F)C1 + ClCl -> CC(C)(C)OC1(Cl)CC(CN)NCCC(Cl)(OC(F)(F)F)C1 + Cl: chlorination of a saturated carbon; -0.988
CC(C)(C)ON(Cc1ccccn1)c1cccnn1 + ClCl -> CC(C)(C)ON(c1cccnn1)C(Cl)c1ccccn1 + Cl: chlorination of a saturated carbon; -1.271
CC(C)(C)ON(Cc1ccccn1)c1cccnn1 + ClCl -> CC(C)(CCl)ON(Cc1ccccn1)c1cccnn1 + Cl: chlorination of a saturated carbon; -1.196
CC(C)(C)ON(Cc1ccccn1)c1cccnn1 + O[N+](=O)[O-] -> CC(C)(C)ON(Cc1ccccn1)c1nnccc1[N+](=O)[O-] + O: nitration of the aromatic ring with nitric acid; -0.904